Binding of pairs of molecules (computed, gas phase, best geometry found, against the relaxed molecules far apart, ±0.1 kcal/mol)

pair	binding energy (kcal/mol)
ammonia, N with dimethyl sulfide, CSC	3.8
C=C(C)C(C)C with hydrogen bromide, Br	4.5
C[C@@H](O)P(C)C with formaldehyde, C=O	5.3
CCN=C=S with methyl formate, COC=O	6.2
O/C=C/O with hydrogen fluoride, F	8.2
N#C[C@@H]1C[C@@H]1O with hydrogen fluoride, F	9.7